## Bond dissociation enthalpies of O=[N+]([O-])c1cccc(OCS)c1, computed (gas phase, 298.15 K, ±0.5 kcal/mol)

{"bond": "C-O", "radicals_formed": "O=[N+]([O-])c1c[c]ccc1 + [O]CS", "bond_dissociation_enthalpy_kcal_per_mol": 101.2}
{"bond": "C-O", "radicals_formed": "[O]c1cccc([N+](=O)[O-])c1 + [CH2]S", "bond_dissociation_enthalpy_kcal_per_mol": 63.0}
{"bond": "C-S", "radicals_formed": "[CH2]Oc1cccc([N+](=O)[O-])c1 + [SH] (sulfanyl radical)", "bond_dissociation_enthalpy_kcal_per_mol": 72.7}
{"bond": "C-H", "radicals_formed": "O=[N+]([O-])c1[c]ccc(OCS)c1 + [H] (hydrogen atom)", "bond_dissociation_enthalpy_kcal_per_mol": 116.4}
{"bond": "C-H", "radicals_formed": "O=[N+]([O-])c1c[c]cc(OCS)c1 + [H] (hydrogen atom)", "bond_dissociation_enthalpy_kcal_per_mol": 113.5}
{"bond": "C-H", "radicals_formed": "O=[N+]([O-])c1cc[c]c(OCS)c1 + [H] (hydrogen atom)", "bond_dissociation_enthalpy_kcal_per_mol": 113.0}
{"bond": "C-H", "radicals_formed": "O=[N+]([O-])c1cccc(O[CH]S)c1 + [H] (hydrogen atom)", "bond_dissociation_enthalpy_kcal_per_mol": 94.6}
{"bond": "S-H", "radicals_formed": "O=[N+]([O-])c1cccc(OC[S])c1 + [H] (hydrogen atom)", "bond_dissociation_enthalpy_kcal_per_mol": 87.2}
{"bond": "C-H", "radicals_formed": "O=[N+]([O-])c1[c]c(OCS)ccc1 + [H] (hydrogen atom)", "bond_dissociation_enthalpy_kcal_per_mol": 114.2}
{"bond": "C-N", "radicals_formed": "O=[N+][O-] + SCOc1c[c]ccc1", "bond_dissociation_enthalpy_kcal_per_mol": 73.6}